# Calculated geometry (isolated molecules, Å, at the energy minimum)

40
C13H25NO
H 2.35 -1.20 2.53
H 1.92 0.46 0.03
H -3.09 1.32 3.19
H -1.34 -1.49 -0.22
C -1.59 1.31 -3.09
H 4.18 -2.08 1.38
C -0.71 0.93 0.66
C -2.08 0.84 1.34
C -1.84 1.26 -1.59
C 1.58 -0.30 0.74
C 1.41 -1.64 0.01
H -1.47 0.30 -3.49
H -1.71 2.37 2.83
H -0.42 1.99 0.67
H -0.50 2.91 -3.14
H 0.45 -2.65 -1.61
C -2.08 1.34 2.78
H -1.45 0.73 3.42
C -0.82 -1.00 -1.05
C -0.75 0.52 -0.82
C 0.34 0.17 1.49
H 0.93 -2.32 0.74
H -2.81 1.42 0.77
O -0.40 2.00 -3.42
H -0.14 -0.72 1.93
C 0.56 -1.63 -1.25
H 3.19 -1.79 -1.20
H -2.45 1.76 -3.60
C 2.85 -2.10 -0.21
H 1.08 -1.07 -2.03
H 2.94 -3.18 -0.15
H -2.82 0.79 -1.42
C 2.74 -0.63 1.67
N 3.65 -1.42 0.83
H -1.42 -1.21 -1.94
H 0.64 0.80 2.33
H -1.92 2.29 -1.22
H 0.19 0.86 -1.26
H -2.42 -0.20 1.31
H 3.23 0.26 2.05
SMILES: CC[C@H]1C[C@H]2CNC[C@@H]2CC[C@H]1CCO

15
C3H9NS2
C 0.30 -0.97 -1.38
H 1.73 -0.04 0.72
H -2.09 0.62 0.41
C 0.65 -0.07 0.86
C -1.64 1.44 0.98
H -0.04 -0.01 -1.77
H -2.14 2.37 0.72
H 2.44 0.09 -1.65
N -0.01 -1.05 0.02
H 0.44 -0.32 1.90
H -1.75 1.25 2.04
S 2.06 -1.18 -1.87
S 0.09 1.61 0.53
H 0.18 -1.98 0.37
H -0.23 -1.76 -1.90
SMILES: CSCNCS

28
C9H17NO
C 1.42 0.50 0.49
C -2.88 0.63 -1.28
H -0.12 0.79 -2.33
H -1.77 -1.08 1.06
C 1.33 -1.20 -1.30
H 3.87 -0.26 2.80
H 2.31 -1.33 1.17
C 2.59 -0.28 1.07
H 3.42 -0.25 0.36
H 0.83 -2.07 -0.86
H -3.94 -0.92 -0.16
H -4.11 0.66 0.62
H 2.21 0.25 3.13
H -0.31 1.69 -0.82
H 2.40 -1.35 -1.22
C -1.54 -0.06 -0.96
H -1.51 -1.06 -1.41
H 3.31 1.34 2.31
H 1.07 -1.17 -2.36
C -2.00 -0.17 0.52
H -1.64 0.69 1.08
H -3.37 0.38 -2.22
O 0.97 1.49 1.05
C -3.45 0.03 0.02
C -0.26 0.69 -1.25
N 0.92 0.05 -0.70
C 3.02 0.29 2.41
H -2.77 1.71 -1.21
SMILES: CCC(=O)N(C)CC1CCC1

23
C8H11N3O
H 2.53 -0.45 1.53
H 0.21 2.71 0.14
N -2.44 -1.84 0.49
H -1.05 -0.05 -0.81
O -0.98 2.27 -2.74
H -2.76 -1.64 -0.44
N 1.44 0.90 -0.46
H -2.71 -2.77 0.78
H 1.43 -2.22 2.86
N -0.35 2.94 -0.66
C 1.51 -0.75 1.31
H 0.64 0.35 -2.35
C -0.24 2.18 -1.77
C 0.94 1.22 -1.78
H 1.74 1.72 -2.33
H -0.89 -2.90 2.37
H 2.44 0.84 -0.41
C 0.82 -0.13 0.27
C -0.41 -2.13 1.78
C -1.11 -1.52 0.74
C -0.49 -0.52 -0.01
H -1.15 3.54 -0.57
C 0.89 -1.74 2.05
SMILES: NC(=O)CNc1cccc(N)c1

26
C11H9F3O3
C 2.97 -0.56 0.63
O -4.76 2.00 -0.51
C -3.40 0.13 -0.98
H 0.26 0.40 2.42
H -1.41 0.23 -1.80
O -1.90 0.25 1.29
C 2.35 -0.87 -0.57
H -3.93 -0.34 -0.16
C 0.22 -0.26 0.39
F 5.09 -0.58 -0.39
C 0.86 0.05 1.59
C -1.95 -0.31 -1.02
H 2.72 0.14 2.64
O -2.62 2.40 -0.99
C -1.26 -0.07 0.30
H -3.91 -0.15 -1.90
H 0.50 -0.95 -1.63
F 4.99 0.08 1.66
C 2.23 -0.10 1.72
F 4.74 -2.00 1.19
H -1.88 -1.37 -1.26
C 4.45 -0.76 0.77
C -3.51 1.62 -0.83
H -4.75 2.96 -0.45
H 2.93 -1.22 -1.41
C 0.97 -0.72 -0.69
SMILES: O=C(O)CCC(=O)c1ccc(C(F)(F)F)cc1

20
C8H8O3S
H 1.19 -2.25 -0.86
H 1.65 -1.17 2.83
H -1.57 2.23 -1.23
C -3.92 0.37 -2.35
S 2.59 -0.10 0.95
H -4.71 0.00 -2.96
C -0.62 -0.92 -1.18
O 3.37 -1.26 0.65
H -2.35 1.54 0.18
C 2.09 -0.20 2.64
C -0.85 0.32 -0.67
C -1.96 1.30 -0.81
H 2.99 -0.06 3.23
O 0.19 0.72 0.10
C 1.10 -0.30 0.08
C 0.66 -1.33 -0.68
H -1.29 -1.47 -1.83
O 3.09 1.21 0.72
H 1.38 0.60 2.84
C -3.04 0.79 -1.65
SMILES: C#CCc1ccc(S(C)(=O)=O)o1